## Computed conformers of CP(C)CC(=O)CCCO (isolated molecules, atoms numbered as in the SMILES, hydrogens last, machine-learned potential, ±0.004 eV)

| conformer | shape | ΔE (eV) |
| --- | --- | --- |
| 1 | C1-P2-C4-C5 55°; P2-C4-C5-O6 -81°; C4-C5-C7-C8 -173°; C5-C7-C8-C9 81°; C7-C8-C9-O10 -53°; hydrogen bond O10-H···O6 2.10 Å | 0.000 |
| 2 | C1-P2-C4-C5 41°; P2-C4-C5-O6 79°; C4-C5-C7-C8 163°; C5-C7-C8-C9 71°; C7-C8-C9-O10 -86°; hydrogen bond O10-H···O6 1.86 Å | 0.063 |
| 3 | C1-P2-C4-C5 -175°; P2-C4-C5-O6 102°; C4-C5-C7-C8 105°; C5-C7-C8-C9 50°; C7-C8-C9-O10 49°; hydrogen bond O10-H···O6 2.09 Å | 0.066 |
| 4 | C1-P2-C4-C5 -172°; P2-C4-C5-O6 94°; C4-C5-C7-C8 176°; C5-C7-C8-C9 -65°; C7-C8-C9-O10 89°; hydrogen bond O10-H···O6 1.88 Å | 0.068 |
| 5 | C1-P2-C4-C5 -73°; P2-C4-C5-O6 92°; C4-C5-C7-C8 178°; C5-C7-C8-C9 73°; C7-C8-C9-O10 62° | 0.088 |